**Conformers, computed (isolated molecules, atoms numbered as in the SMILES, hydrogens last, from a machine-learned potential, ±0.1 kcal/mol)**

CN[C@H]1O[C@H](F)[C@@H]2OCC[C@H]21

conformer	shape	energy above the lowest (kcal/mol)
1	C1-N2-C3-O4 60°	0.00
2	C1-N2-C3-O4 -54°	1.78
3	C1-N2-C3-O4 157°	1.82
4	C1-N2-C3-O4 68°	1.86
5	C1-N2-C3-O4 162°	3.88

CN[C@H]1O[C@H](F)[C@@H]2OCC[C@@H]21

conformer	shape	energy above the lowest (kcal/mol)
1	C1-N2-C3-O4 63°	0.00
2	C1-N2-C3-O4 61°	1.74
3	C1-N2-C3-O4 -56°	2.03
4	C1-N2-C3-O4 170°	3.83
5	C1-N2-C3-O4 67°	4.51